**Bond strengths, calculated (gas phase, 298.15 K, some bonds left out, ±0.02 eV)**

**CS(=O)(=O)CNc1cccc(CO)c1**

| bond | radicals formed | bond dissociation enthalpy (eV) |
| --- | --- | --- |
| C-S | C[S](=O)=O + [CH2]Nc1cccc(CO)c1 | 2.752 |
| C-S | methyl radical ([CH3]) + O=[S](=O)CNc1cccc(CO)c1 | 2.918 |
| C-N | [CH2]S(C)(=O)=O + [NH]c1cccc(CO)c1 | 3.319 |
| C-O | [CH2]c1cccc(NCS(C)(=O)=O)c1 + hydroxyl radical ([OH]) | 3.538 |
| C-H | CS(=O)(=O)CNc1cccc([CH]O)c1 + hydrogen atom ([H]) | 3.661 |
| C-H | CS(=O)(=O)[CH]Nc1cccc(CO)c1 + hydrogen atom ([H]) | 3.799 |
| N-H | CS(=O)(=O)C[N]c1cccc(CO)c1 + hydrogen atom ([H]) | 3.841 |
| C-C | CS(=O)(=O)CNc1c[c]ccc1 + [CH2]O | 4.307 |
| C-N | CS(=O)(=O)C[NH] + OCc1c[c]ccc1 | 4.419 |
| C-H | [CH2]S(=O)(=O)CNc1cccc(CO)c1 + hydrogen atom ([H]) | 4.512 |
| O-H | CS(=O)(=O)CNc1cccc(C[O])c1 + hydrogen atom ([H]) | 4.541 |
| C-H | CS(=O)(=O)CNc1[c]c(CO)ccc1 + hydrogen atom ([H]) | 4.869 |
| C-H | CS(=O)(=O)CNc1[c]ccc(CO)c1 + hydrogen atom ([H]) | 4.872 |
| C-H | CS(=O)(=O)CNc1c[c]cc(CO)c1 + hydrogen atom ([H]) | 4.892 |
| C-H | CS(=O)(=O)CNc1cc[c]c(CO)c1 + hydrogen atom ([H]) | 4.940 |

**COC(=O)NC(=O)NC(C)=O**

| bond | radicals formed | bond dissociation enthalpy (eV) |
| --- | --- | --- |
| C-C | COC(=O)NC(=O)N[C]=O + methyl radical ([CH3]) | 3.927 |
| C-H | [CH2]C(=O)NC(=O)NC(=O)OC + hydrogen atom ([H]) | 4.242 |
| C-H | [CH2]OC(=O)NC(=O)NC(C)=O + hydrogen atom ([H]) | 4.353 |
| C-O | methoxy radical (C[O]) + CC(=O)NC(=O)N[C]=O | 4.416 |
| C-N | COC(=O)NC([NH])=O + acetyl radical (C[C]=O) | 4.460 |
| C-N | COC([NH])=O + CC(=O)N[C]=O | 4.499 |
| C-N | COC(=O)N[C]=O + CC([NH])=O | 4.554 |
| C-N | CO[C]=O + CC(=O)NC([NH])=O | 4.649 |
| N-H | COC(=O)[N]C(=O)NC(C)=O + hydrogen atom ([H]) | 5.090 |
| N-H | COC(=O)NC(=O)[N]C(C)=O + hydrogen atom ([H]) | 5.148 |

**C#CCNC(=O)C(CC(C)C)C(N)=O**

| bond | radicals formed | bond dissociation enthalpy (eV) |
| --- | --- | --- |
| C-C | C#CCNC(=O)[CH]C(N)=O + [CH2]C(C)C | 3.567 |
| C-C | C#CCNC(=O)[CH]CC(C)C + N[C]=O | 3.581 |
| C-H | C#C[CH]NC(=O)C(CC(C)C)C(N)=O + hydrogen atom ([H]) | 3.584 |
| C-C | C#CCN[C]=O + CC(C)C[CH]C(N)=O | 3.630 |
| C-N | C#C[CH2] + CC(C)CC(C([NH])=O)C(N)=O | 3.690 |
| C-C | C#CCNC(=O)C(C[CH]C)C(N)=O + methyl radical ([CH3]) | 3.830 |
| C-C | C#CCNC(=O)C([CH2])C(N)=O + isopropyl radical (C[CH]C) | 3.853 |
| C-H | C#CCNC(=O)[C](CC(C)C)C(N)=O + hydrogen atom ([H]) | 3.868 |
| C-H | C#CCNC(=O)C(C[C](C)C)C(N)=O + hydrogen atom ([H]) | 4.186 |
| C-H | C#CCNC(=O)C([CH]C(C)C)C(N)=O + hydrogen atom ([H]) | 4.318 |
| C-N | C#CC[NH] + CC(C)CC([C]=O)C(N)=O | 4.318 |
| C-H | C#CCNC(=O)C(CC([CH2])C)C(N)=O + hydrogen atom ([H]) | 4.376 |
| C-N | C#CCNC(=O)C([C]=O)CC(C)C + amino radical ([NH2]) | 4.407 |
| N-H | C#CC[N]C(=O)C(CC(C)C)C(N)=O + hydrogen atom ([H]) | 4.779 |
| N-H | C#CCNC(=O)C(CC(C)C)C([NH])=O + hydrogen atom ([H]) | 4.987 |
| C-C | [C]#C + [CH2]NC(=O)C(CC(C)C)C(N)=O | 5.043 |
| C-H | [C]#CCNC(=O)C(CC(C)C)C(N)=O + hydrogen atom ([H]) | 5.795 |

**NCCC=NCC1CC1**

| bond | radicals formed | bond dissociation enthalpy (eV) |
| --- | --- | --- |
| C-C | [CH2]N + [CH2]C=NCC1CC1 | 3.164 |
| C-N | [N]=CCCN + [CH2]C1CC1 | 3.170 |
| C-H | NCCC=N[CH]C1CC1 + hydrogen atom ([H]) | 3.714 |
| C-N | amino radical ([NH2]) + [CH2]CC=NCC1CC1 | 3.783 |
| C-C | [CH2]N=CCCN + [CH]1CC1 | 3.809 |
| C-H | NC[CH]C=NCC1CC1 + hydrogen atom ([H]) | 3.896 |
| C-C | [CH2]CN + [CH]=NCC1CC1 | 3.981 |
| C-H | N[CH]CC=NCC1CC1 + hydrogen atom ([H]) | 3.985 |
| C-H | NCC[C]=NCC1CC1 + hydrogen atom ([H]) | 4.202 |
| N-H | [NH]CCC=NCC1CC1 + hydrogen atom ([H]) | 4.403 |
| C-H | NCCC=NC[C]1CC1 + hydrogen atom ([H]) | 4.656 |
| C-H | NCCC=NCC1[CH]C1 + hydrogen atom ([H]) | 4.717 |